Calculated bond dissociation enthalpies (gas phase, 298.15 K, some bonds left out, ±0.5 kcal/mol):

**CC(C)(C)CC(N)CCO**

bond: radicals formed, bond dissociation enthalpy (kcal/mol)
O-H: CC(C)(C)CC(N)CC[O] + [H], 106.3
C-H: [CH2]C(C)(C)CC(N)CCO + [H], 102.4
N-H: CC(C)(C)CC([NH])CCO + [H], 100.6
C-H: CC(C)(C)CC(N)[CH]CO + [H], 100.0
C-H: CC(C)(C)[CH]C(N)CCO + [H], 97.3
C-O: [CH2]CC(N)CC(C)(C)C + [OH], 96.1
C-H: CC(C)(C)CC(N)C[CH]O + [H], 92.6
C-H: CC(C)(C)C[C](N)CCO + [H], 89.2
C-C: [CH2]C(N)CC(C)(C)C + [CH2]O, 88.7
C-N: CC(C)(C)C[CH]CCO + [NH2], 85.5
C-C: [CH3] + C[C](C)CC(N)CCO, 84.2
C-C: C[C](C)C + [CH2]C(N)CCO, 84.1
C-C: CC(C)(C)C[CH]N + [CH2]CO, 82.9
C-C: [CH2]C(C)(C)C + N[CH]CCO, 81.8

**CN(C)C1CCCCC1C(F)(F)F**

C-F: CN(C)C1CCCCC1[C](F)F + [F], 126.1
C-H: CN(C)C1CCC[CH]C1C(F)(F)F + [H], 99.8
C-H: CN(C)C1[CH]CCCC1C(F)(F)F + [H], 99.3
C-H: CN(C)C1CC[CH]CC1C(F)(F)F + [H], 99.2
C-H: CN(C)C1C[CH]CCC1C(F)(F)F + [H], 99.2
C-C: CN(C)C1[CH]CCCC1 + F[C](F)F, 98.4
C-H: CN(C)C1CCCC[C]1C(F)(F)F + [H], 97.2
C-H: CN(C)[C]1CCCCC1C(F)(F)F + [H], 92.2
C-H: [CH2]N(C)C1CCCCC1C(F)(F)F + [H], 91.5
C-N: C[N]C + FC(F)(F)C1[CH]CCCC1, 75.9
C-N: [CH3] + C[N]C1CCCCC1C(F)(F)F, 75.8

**CC(C)C(C)NC(=O)c1ccccc1**

C-H: CC(C)C(C)NC(=O)c1cc[c]cc1 + [H], 112.8
C-H: CC(C)C(C)NC(=O)c1c[c]ccc1 + [H], 112.8
C-H: CC(C)C(C)NC(=O)c1[c]cccc1 + [H], 110.5
N-H: CC(C)C(C)[N]C(=O)c1ccccc1 + [H], 105.5
C-H: [CH2]C(NC(=O)c1ccccc1)C(C)C + [H], 101.6
C-H: [CH2]C(C)C(C)NC(=O)c1ccccc1 + [H], 101.2
C-C: CC(C)C(C)N[C]=O + [c]1ccccc1, 100.8
C-H: C[C](C)C(C)NC(=O)c1ccccc1 + [H], 97.7
C-N: CC(C)C(C)[NH] + O=[C]c1ccccc1, 96.7
C-N: C[CH]C(C)C + [NH]C(=O)c1ccccc1, 94.7
C-H: C[C](NC(=O)c1ccccc1)C(C)C + [H], 94.5
C-C: [CH3] + C[CH]C(C)NC(=O)c1ccccc1, 88.2
C-C: CC(C)[CH]NC(=O)c1ccccc1 + [CH3], 83.2
C-C: C[CH]C + C[CH]NC(=O)c1ccccc1, 80.9

**C=COC(C=CC#N)COC**

C-C: [CH]=CC(COC)OC=C + [C]#N, 133.0
C-H: [CH]=COC(C=CC#N)COC + [H], 112.6
C-H: C=COC([C]=CC#N)COC + [H], 111.6
C-H: C=[C]OC(C=CC#N)COC + [H], 109.5
C-H: C=COC(C=[C]C#N)COC + [H], 107.5
C-C: C=CO[CH]COC + [CH]=CC#N, 101.6
C-O: [CH]=C + COCC([O])C=CC#N, 99.8
C-H: [CH2]OCC(C=CC#N)OC=C + [H], 96.8
C-H: C=COC([CH]OC)C=CC#N + [H], 95.0
C-O: [CH2]C(C=CC#N)OC=C + C[O], 85.8
C-O: C=COC(C=CC#N)C[O] + [CH3], 84.3
C-H: C=CO[C](C=CC#N)COC + [H], 78.8
C-C: C=CO[CH]C=CC#N + [CH2]OC, 66.1
C-O: C=C[O] + COC[CH]C=CC#N, 49.9

**CC(=O)Oc1ccc2ccc(F)cc2n1**

C-F: CC(=O)Oc1ccc2cc[c]cc2n1 + [F], 126.5
C-H: CC(=O)Oc1ccc2ccc(F)[c]c2n1 + [H], 117.8
C-H: CC(=O)Oc1ccc2c[c]c(F)cc2n1 + [H], 115.6
C-H: CC(=O)Oc1[c]cc2ccc(F)cc2n1 + [H], 114.4
C-H: CC(=O)Oc1ccc2[c]cc(F)cc2n1 + [H], 113.5
C-H: CC(=O)Oc1c[c]c2ccc(F)cc2n1 + [H], 113.2
C-H: [CH2]C(=O)Oc1ccc2ccc(F)cc2n1 + [H], 98.6
C-O: CC([O])=O + Fc1ccc2cc[c]nc2c1, 97.9
C-C: [CH3] + O=[C]Oc1ccc2ccc(F)cc2n1, 92.2
C-O: C[C]=O + [O]c1ccc2ccc(F)cc2n1, 81.1

**CN(C)c1cccc2cc(-c3ccccc3)[nH]c12**

C-C: CN(C)c1cccc2c[c][nH]c12 + [c]1ccccc1, 126.3
C-H: CN(C)c1cccc2[c]c(-c3ccccc3)[nH]c12 + [H], 119.3
C-H: CN(C)c1cc[c]c2cc(-c3ccccc3)[nH]c12 + [H], 113.6
C-H: CN(C)c1cccc2cc(-c3cc[c]cc3)[nH]c12 + [H], 113.0
C-H: CN(C)c1cccc2cc(-c3[c]cccc3)[nH]c12 + [H], 113.0
C-H: CN(C)c1[c]ccc2cc(-c3ccccc3)[nH]c12 + [H], 112.8
C-H: CN(C)c1cccc2cc(-c3c[c]ccc3)[nH]c12 + [H], 112.6
C-H: CN(C)c1c[c]cc2cc(-c3ccccc3)[nH]c12 + [H], 112.6
C-N: C[N]C + [c]1cccc2cc(-c3ccccc3)[nH]c12, 95.6
C-H: [CH2]N(C)c1cccc2cc(-c3ccccc3)[nH]c12 + [H], 90.7
N-H: CN(C)c1cccc2c1[N]C(c1ccccc1)=C2 + [H], 87.3
C-N: [CH3] + C[N]c1cccc2cc(-c3ccccc3)[nH]c12, 64.9

**CC#CCC=CC(N)=O**

C-C: [CH3] + [C]#CCC=CC(N)=O, 125.6
N-H: CC#CCC=CC([NH])=O + [H], 111.7
C-H: CC#CCC=[C]C(N)=O + [H], 111.4
C-H: CC#CC[C]=CC(N)=O + [H], 109.8
C-C: [C]#CC + [CH2]C=CC(N)=O, 108.1
C-C: [CH]=CCC#CC + N[C]=O, 101.0
C-N: CC#CCC=C[C]=O + [NH2], 98.0
C-H: [CH2]C#CCC=CC(N)=O + [H], 91.1
C-C: [CH2]C#CC + [CH]=CC(N)=O, 90.3

**CC#CC(CC)N=O**

C-C: [CH3] + [C]#CC(CC)N=O, 126.2
C-H: [CH2]CC(C#CC)N=O + [H], 101.8
C-C: [C]#CC + CC[CH]N=O, 92.1
C-H: [CH2]C#CC(CC)N=O + [H], 91.0
C-H: CC#C[C](CC)N=O + [H], 66.0
C-C: CC#C[CH]N=O + [CH2]C, 57.0
C-N: CC#C[CH]CC + [N]=O, 27.8